**Tautomeric equilibria (calculated, gas phase, 298.15 K, ±1.7 kJ/mol)**

| tautomer A | tautomer B | ΔH (A to B) (kJ/mol) | ΔG (A to B) (kJ/mol) | B at equilibrium (%) |
| --- | --- | --- | --- | --- |
| N#CCCC([SiH3])C=O | N#CCCC([SiH3])=CO | 29.7 | 29.6 | <1 |
| N#Cc1ccc(C(C=O)Cc2cccs2)cc1 | N#Cc1ccc(C(=CO)Cc2cccs2)cc1 | 22.5 | 24.3 | <1 |
| NC(=O)C(C=O)CCF | N=C(O)C(C=O)CCF | 58.3 | 55.7 | <1 |
| NC(=O)C(C=O)CCF | NC(=O)C(=CO)CCF | -1.4 | -0.3 | 53 |
| NC(=O)C(C=O)CCF | NC(O)=C(C=O)CCF | 14.7 | 15.8 | <1 |
| NC(=O)C(C=O)CCF | N=C(O)C(=CO)CCF | 64.6 | 66.2 | <1 |